Computed conformers of C=CN(N)[C@@H]1CC[C@H]1NO (isolated molecules, atoms numbered as in the SMILES, hydrogens last, ±0.1 kcal/mol)

conformer,shape,ΔE (kcal/mol)
1,C1-C2-N3-N4 -14°; C2-N3-N4-H14 76°; C2-N3-C5-C6 -52°; C7-C8-N9-O10 -170°; C8-N9-O10-H23 -64°,0.00
2,C1-C2-N3-N4 -15°; C2-N3-N4-H14 77°; C2-N3-C5-C6 -59°; C7-C8-N9-O10 -82°; C8-N9-O10-H23 124°,0.03
3,C1-C2-N3-N4 16°; C2-N3-N4-H14 37°; C2-N3-C5-C6 162°; C7-C8-N9-O10 -62°; C8-N9-O10-H23 -125°,1.30
4,C1-C2-N3-N4 13°; C2-N3-N4-H14 41°; C2-N3-C5-C6 163°; C7-C8-N9-O10 -169°; C8-N9-O10-H23 -128°,1.37
5,C1-C2-N3-N4 140°; C2-N3-N4-H14 164°; C2-N3-C5-C6 -65°; C7-C8-N9-O10 179°; C8-N9-O10-H23 127°; hydrogen bond N4-H···O10 2.28 Å,1.98